## Calculated acidities of NC(=O)COC(=O)c1cccc(C(F)(F)F)c1 (gas phase, 298.15 K, machine-learned potential, ±0.6 kcal/mol)

| ion formed | atom | deprotonation enthalpy (kcal/mol) |
| --- | --- | --- |
| [NH-]C(=O)COC(=O)c1cccc(C(F)(F)F)c1 | N | 347.7 |
| NC(=O)[CH-]OC(=O)c1cccc(C(F)(F)F)c1 | C | 360.7 |